Bonds broken and formed (calculated, gas phase, 298.15 K, bond dissociation enthalpies in kJ/mol, machine-learned potential, ±2 kJ/mol):

CCC1CCCC1=O + bromine, BrBr → hydrogen bromide, Br + O=C1CCCC1CCBr
Broken: H-C in CCC1CCCC1=O 423.9, Br-Br in bromine, BrBr 192.5
Formed: H-Br in hydrogen bromide, Br 364.7, C-Br in O=C1CCCC1CCBr 299.6
ΔH = 616.4 - 664.3 = -47.9 kJ/mol

COC1CCCC1=O + chlorine, ClCl → hydrogen chloride, Cl + COC1(Cl)CCCC1=O
Broken: H-C in COC1CCCC1=O 337.0, Cl-Cl in chlorine, ClCl 242.0
Formed: H-Cl in hydrogen chloride, Cl 431.1, C-Cl in COC1(Cl)CCCC1=O 287.5
ΔH = 579.0 - 718.6 = -139.6 kJ/mol

CP(C)C1CCCC1=O + methane, C → CC1CCCC1=O + CPC
Broken: C-P in CP(C)C1CCCC1=O 273.3, C-H in methane, C 438.0
Formed: C-C in CC1CCCC1=O 342.5, P-H in CPC 335.3
ΔH = 711.3 - 677.8 = 33.5 kJ/mol

CSC1CCCC1=O + hydrogen sulfide, S → O=C1CCCC1S + methanethiol, CS
Broken: C-S in CSC1CCCC1=O 274.7, S-H in hydrogen sulfide, S 380.5
Formed: C-S in O=C1CCCC1S 277.6, S-H in methanethiol, CS 360.3
ΔH = 655.2 - 637.9 = 17.3 kJ/mol

NC1CCCC1=O + chlorine, ClCl → NC1CC(Cl)CC1=O + hydrogen chloride, Cl
Broken: C-H in NC1CCCC1=O 412.2, Cl-Cl in chlorine, ClCl 242.0
Formed: C-Cl in NC1CC(Cl)CC1=O 346.6, H-Cl in hydrogen chloride, Cl 431.1
ΔH = 654.2 - 777.7 = -123.5 kJ/mol

O=C1CCCC1CCl + methane, C → CC(Cl)C1CCCC1=O + hydrogen, [H][H]
Broken: C-H in O=C1CCCC1CCl 410.1, C-H in methane, C 438.0
Formed: C-C in CC(Cl)C1CCCC1=O 373.6, H-H in hydrogen, [H][H] 435.4
ΔH = 848.1 - 809.0 = 39.1 kJ/mol